Computed conformers (gas phase, atoms numbered as in the SMILES, hydrogens last, from a machine-learned potential, ±0.1 kcal/mol):

**N#CC[C@@H](O)[C@H](O)c1ccc(F)cc1**

conformer  shape                                                                                                                         relative energy (kcal/mol)
1          C2-C3-C4-O5 -70°; C3-C4-O5-H18 168°; C3-C4-C6-O7 -178°; C4-C6-O7-H20 173°; C4-C6-C8-C9 -104°; hydrogen bond O5-H···O7 2.19 Å  0.00
2          C2-C3-C4-O5 -63°; C3-C4-O5-H18 56°; C3-C4-C6-O7 179°; C4-C6-O7-H20 42°; C4-C6-C8-C9 -100°; hydrogen bond O7-H···O5 2.22 Å     0.89
3          C2-C3-C4-O5 58°; C3-C4-O5-H18 -67°; C3-C4-C6-O7 -179°; C4-C6-O7-H20 47°; C4-C6-C8-C9 -103°; hydrogen bond O7-H···O5 2.19 Å    1.02
4          C2-C3-C4-O5 174°; C3-C4-O5-H18 78°; C3-C4-C6-O7 -69°; C4-C6-O7-H20 -174°; C4-C6-C8-C9 -97°; hydrogen bond O5-H···O7 2.17 Å    1.46
5          C2-C3-C4-O5 162°; C3-C4-O5-H18 168°; C3-C4-C6-O7 -174°; C4-C6-O7-H20 -178°; C4-C6-C8-C9 69°; hydrogen bond O5-H···O7 2.16 Å   1.58

**O=S(=O)(c1ccnnc1)c1cnccn1**

conformer  shape                                   relative energy (kcal/mol)
1          O1-S2-C4-C5 157°; O1-S2-C10-C11 -8°     0.00
2          O1-S2-C4-C5 -16°; O1-S2-C10-C11 -12°    0.06
3          O1-S2-C4-C5 -155°; O1-S2-C10-C11 -111°  4.40